**Vibrations (computed, isolated molecules, harmonic)**

CC[C@]1(CC(=O)[C@@H]2CCNC2)CCC[C@](F)(C=O)S1, C14H22FNO2S:

Vibrational wavenumbers, cm⁻¹: 10, 27, 46, 71, 78, 88, 98, 115, 151, 181, 197, 211, 230, 245, 265, 271, 287, 310, 322, 330, 346, 376, 390, 419, 431, 473, 538, 559, 566, 587, 615, 658, 698, 727, 777, 797, 833, 845, 854, 862, 878, 909, 932, 934, 947, 952, 969, 996, 1010, 1020, 1033, 1054, 1062, 1070, 1084, 1091, 1113, 1124, 1143, 1161, 1180, 1190, 1223, 1238, 1248, 1262, 1272, 1286, 1308, 1316, 1325, 1341, 1348, 1352, 1374, 1379, 1380, 1386, 1397, 1401, 1409, 1416, 1452, 1471, 1480, 1489, 1492, 1500, 1501, 1508, 1511, 1513, 1514, 1765, 1778, 2966, 3021, 3023, 3030, 3035, 3047, 3052, 3056, 3062, 3063, 3066, 3072, 3096, 3098, 3100, 3116, 3119, 3120, 3121, 3126, 3131, 3500
Zero-point energy: 219.3 kcal/mol
Entropy at 298.15 K (vibrations below 60 cm^-1 counted as 60): 598.1 J/(mol K)
Rotational constants (GHz): 0.807, 0.164, 0.158

CC[C@]1(CC(=O)[C@@H]2CCNC2)CCC[C@@](F)(C=O)S1, C14H22FNO2S:

Vibrational wavenumbers, cm⁻¹: 23, 27, 40, 56, 72, 77, 80, 98, 150, 172, 194, 208, 230, 256, 262, 288, 298, 312, 319, 321, 349, 398, 407, 421, 428, 465, 510, 582, 602, 612, 639, 682, 763, 769, 773, 788, 823, 828, 848, 871, 886, 904, 918, 928, 938, 969, 983, 985, 1004, 1015, 1023, 1038, 1053, 1075, 1083, 1099, 1119, 1127, 1153, 1162, 1183, 1193, 1204, 1216, 1228, 1252, 1254, 1267, 1308, 1314, 1319, 1326, 1339, 1346, 1370, 1378, 1384, 1392, 1396, 1402, 1407, 1415, 1470, 1475, 1485, 1486, 1490, 1494, 1500, 1507, 1515, 1517, 1520, 1744, 1798, 2949, 3027, 3038, 3044, 3047, 3048, 3052, 3053, 3075, 3076, 3077, 3088, 3093, 3101, 3104, 3105, 3110, 3118, 3120, 3134, 3135, 3500
Zero-point energy: 219.4 kcal/mol
Entropy at 298.15 K (vibrations below 60 cm^-1 counted as 60): 602.6 J/(mol K)
Rotational constants (GHz): 0.572, 0.211, 0.177